## Computed isomers (isolated molecules, 298.15 K, ±0.01 eV)

### C12H20ClN4O3PS

| isomer | relative enthalpy (eV) |
| --- | --- |
| CCO[C@@]1(C(=O)c2cnn[nH]2)NC[C@@H](O[C@H](CCl)P(C)C)S1 | 0.275 |
| CCO[C@@]1(C(=O)c2cnn[nH]2)NC[C@@H](O[C@@H](CCl)P(C)C)S1 | 0.240 |
| CCO[C@@]1(C(=O)c2cnn[nH]2)NC[C@H](O[C@@H](CCl)P(C)C)S1 | 0.122 |
| CCO[C@@]1(C(=O)c2cnn[nH]2)NC[C@H](O[C@H](CCl)P(C)C)S1 | 0.000 |

### C12H13NO

| isomer | relative enthalpy (eV) |
| --- | --- |
| CC#CC/C(Cc1ccccc1)=N\O | 0.003 |
| CC#CC/C(Cc1ccccc1)=N/O | 0.000 |

### C10H17NO2

| isomer | relative enthalpy (eV) |
| --- | --- |
| CC(=O)N[C@@H]1CCC[C@@H](C2CC2)O1 | 0.037 |
| CC(=O)N[C@@H]1CCC[C@H](C2CC2)O1 | 0.000 |